## Calculated geometry and vibrations (isolated molecules, Å, at the energy minimum)

### O=C/C=C\[C@@H](O)CCl, C5H7ClO2

15
O=C/C=C\[C@@H](O)CCl C5H7ClO2
Cl -0.407 2.955 0.809
C 1.471 -1.874 0.145
H 0.549 -1.678 2.100
O -0.857 -0.218 -1.475
C 0.564 -1.241 1.110
H -0.799 0.236 1.655
O 1.455 -1.686 -1.058
C -0.186 -0.158 0.853
H 0.770 0.845 -0.765
H -1.116 2.322 -1.343
C -1.092 1.821 -0.382
H -0.211 -0.905 -1.685
C -0.247 0.567 -0.470
H 2.211 -2.567 0.573
H -2.104 1.580 -0.068

Harmonic vibrations (cm^-1): 54, 104, 151, 178, 216, 283, 346, 388, 479, 492, 602, 738, 794, 812, 870, 964, 1001, 1024, 1041, 1087, 1107, 1169, 1241, 1272, 1317, 1358, 1417, 1434, 1461, 1497, 1656, 1736, 2979, 3026, 3101, 3161, 3174, 3186, 3722
Zero-point energy: 72.4 kcal/mol
Entropy at 298.15 K (vibrations below 60 cm^-1 counted as 60): 384.2 J/(mol K)
Rotational constants (GHz): 3.341, 0.909, 0.794

### Fc1nc(Br)cs1, C3HBrFNS

8
Fc1nc(Br)cs1 C3HBrFNS
H 2.182 0.097 0.359
S 0.088 0.585 1.573
N -1.020 -0.215 -0.618
F -2.475 0.423 1.018
C -1.257 0.230 0.561
Br 1.030 -0.908 -2.398
C 0.342 -0.296 -0.773
C 1.110 0.083 0.279

Harmonic vibrations (cm^-1): 166, 210, 283, 315, 416, 543, 572, 640, 737, 751, 842, 906, 1111, 1273, 1292, 1509, 1578, 3274
Zero-point energy: 23.5 kcal/mol
Entropy at 298.15 K (vibrations below 60 cm^-1 counted as 60): 341.8 J/(mol K)
Rotational constants (GHz): 4.107, 0.746, 0.631

### C=C[C@@]1(C(=O)[C@@H]2CSC[C@@H](/C=N/O)C2)CC[C@@H]2C[C@@H](CC)[C@H]2N1, C18H28N2O2S

51
C=C[C@@]1(C(=O)[C@@H]2CSC[C@@H](/C=N/O)C2)CC[C@@H]2C[C@@H](CC)[C@H]2N1 C18H28N2O2S
H -3.527 3.315 -2.543
H -2.599 1.488 -4.225
H -3.834 1.825 -1.686
H 2.512 0.587 -0.585
C -1.303 -1.333 -2.680
H -0.838 1.315 -4.036
C -1.466 -1.629 1.201
C -1.026 -0.987 -0.091
C -1.768 2.148 -2.213
H -2.634 2.782 0.342
C 3.413 -0.908 1.603
H 4.415 0.555 2.839
H -1.056 2.975 -2.207
C 1.130 0.027 0.998
H -0.193 0.807 -1.697
H -2.533 -2.124 -1.100
H 3.444 -1.185 0.546
C 0.516 -0.929 -0.011
C -1.796 1.284 -3.519
O 1.210 -1.651 -0.694
C -3.129 2.656 -1.768
H -0.931 -2.849 -1.165
H -1.302 -2.700 1.252
C -1.473 -1.908 -1.260
C 4.166 -1.965 2.349
H 3.994 -3.972 4.517
C -2.010 -0.992 2.237
H 0.331 0.552 1.514
H -4.037 3.749 -0.124
C 4.164 0.422 1.786
C -1.936 0.036 -2.617
C 1.982 1.056 0.244
C -3.054 3.409 -0.445
H -2.301 -1.535 3.124
H 5.208 -2.152 2.093
H -1.769 -2.007 -3.401
H -2.166 0.078 2.227
N 3.614 -2.625 3.286
N -1.502 0.408 -0.161
H 5.090 0.419 1.212
H 1.904 -0.284 2.993
C -1.275 0.854 -1.523
H -2.500 0.405 0.030
H 1.520 -1.771 2.158
O 4.524 -3.539 3.845
H 1.353 1.847 -0.162
C 1.954 -0.781 2.024
H -2.996 -0.076 -2.367
H -0.244 -1.253 -2.931
S 3.165 1.874 1.331
H -2.411 4.285 -0.540

Harmonic vibrations (cm^-1): 10, 27, 46, 54, 66, 78, 95, 102, 113, 131, 137, 166, 179, 189, 197, 206, 233, 240, 268, 286, 298, 324, 336, 351, 358, 366, 380, 394, 414, 435, 452, 466, 475, 510, 558, 577, 625, 661, 688, 697, 717, 745, 776, 788, 797, 818, 822, 840, 853, 880, 891, 902, 923, 936, 946, 952, 955, 964, 976, 982, 993, 1017, 1022, 1028, 1036, 1042, 1068, 1080, 1081, 1100, 1102, 1136, 1150, 1156, 1160, 1173, 1179, 1190, 1199, 1211, 1226, 1227, 1255, 1261, 1272, 1280, 1281, 1289, 1295, 1301, 1308, 1315, 1326, 1343, 1349, 1350, 1356, 1363, 1374, 1390, 1410, 1411, 1418, 1420, 1439, 1446, 1472, 1476, 1478, 1484, 1495, 1497, 1500, 1506, 1508, 1518, 1678, 1702, 1752, 3001, 3018, 3024, 3029, 3036, 3041, 3042, 3046, 3050, 3055, 3061, 3062, 3068, 3090, 3099, 3099, 3104, 3107, 3110, 3110, 3117, 3123, 3126, 3149, 3159, 3245, 3471, 3846
Zero-point energy: 277.4 kcal/mol
Entropy at 298.15 K (vibrations below 60 cm^-1 counted as 60): 670.6 J/(mol K)
Rotational constants (GHz): 0.404, 0.135, 0.121